**Bond dissociation enthalpies (calculated, gas phase, 298.15 K, ±0.4 kcal/mol)**

CC(O)(Br)C#N:

| bond | radicals formed | bond dissociation enthalpy (kcal/mol) |
| --- | --- | --- |
| C-C | methyl radical, [CH3] + N#C[C](O)Br | 83.1 |
| C-O | C[C](Br)C#N + hydroxyl radical, [OH] | 85.7 |
| C-Br | C[C](O)C#N + bromine atom, [Br] | 54.9 |
| C-C | C[C](O)Br + [C]#N | 108.3 |
| C-H | [CH2]C(O)(Br)C#N + hydrogen atom, [H] | 101.9 |
| O-H | CC([O])(Br)C#N + hydrogen atom, [H] | 109.8 |

CC(O)(C#N)B(O)O:

| bond | radicals formed | bond dissociation enthalpy (kcal/mol) |
| --- | --- | --- |
| C-C | methyl radical, [CH3] + N#C[C](O)B(O)O | 70.0 |
| C-O | C[C](C#N)B(O)O + hydroxyl radical, [OH] | 78.6 |
| C-C | C[C](O)B(O)O + [C]#N | 102.6 |
| C-B | C[C](O)C#N + O[B]O | 88.7 |
| B-O | CC(O)([B]O)C#N + hydroxyl radical, [OH] | 152.4 |
| C-H | [CH2]C(O)(C#N)B(O)O + hydrogen atom, [H] | 102.3 |
| O-H | CC([O])(C#N)B(O)O + hydrogen atom, [H] | 104.7 |
| O-H | CC(O)(C#N)B([O])O + hydrogen atom, [H] | 118.2 |